Calculated enthalpies of isomers of C7H9N (gas phase, 298.15 K, machine-learned potential, ±0.18 kcal/mol)

isomer	enthalpy above the lowest of these (kcal/mol)
C=C/C=C(\C)CC#N	0.0
C=C/C=C(/C)CC#N	0.6